## Geometry and vibrations (computed, isolated molecules, Å, at the energy minimum)

### CC[P@@](C)c1ncnc2cc(Cl)c(O)c(Cl)c12, C11H11Cl2N2OP

Frequencies (harmonic, cm-1): 24, 37, 75, 103, 109, 144, 157, 194, 208, 212, 221, 228, 251, 276, 291, 320, 333, 358, 382, 410, 449, 474, 481, 511, 566, 612, 617, 648, 664, 719, 726, 748, 785, 812, 816, 889, 899, 906, 934, 964, 977, 995, 1032, 1062, 1083, 1149, 1215, 1229, 1265, 1274, 1282, 1306, 1326, 1360, 1386, 1415, 1440, 1456, 1460, 1464, 1472, 1504, 1510, 1518, 1565, 1590, 1643, 3037, 3039, 3041, 3096, 3114, 3118, 3128, 3149, 3190, 3225, 3739
Zero-point energy: 5.542 eV
Entropy at 298.15 K (vibrations below 60 cm^-1 counted as 60): 543.9 J/(mol K)
Rotational constants (GHz): 0.585, 0.250, 0.188

28
CC[P@@](C)c1ncnc2cc(Cl)c(O)c(Cl)c12
C -2.762 -2.049 1.275
C -1.474 -1.246 1.129
P -1.820 0.486 0.564
C -2.183 1.260 2.181
C -0.069 1.037 0.340
N 0.346 1.933 1.217
C 1.632 2.347 1.167
N 2.565 1.911 0.365
C 2.169 1.010 -0.575
C 3.165 0.543 -1.460
C 2.841 -0.323 -2.462
Cl 4.041 -0.902 -3.545
C 1.501 -0.743 -2.649
O 1.249 -1.555 -3.689
C 0.527 -0.296 -1.777
Cl -1.087 -0.800 -2.166
C 0.825 0.565 -0.685
H -3.443 -1.586 1.988
H -3.280 -2.122 0.319
H -2.551 -3.059 1.626
H -0.929 -1.201 2.074
H -0.820 -1.722 0.398
H -1.412 1.060 2.922
H -2.281 2.336 2.059
H -3.141 0.862 2.518
H 1.912 3.099 1.894
H 4.176 0.895 -1.327
H 0.302 -1.743 -3.701

### CC[P@@](C)c1nnn([C@@H](C#N)O/C=N\O)n1, C7H11N6O2P

Frequencies (harmonic, cm-1): 13, 21, 43, 61, 72, 96, 114, 133, 146, 170, 172, 200, 205, 230, 276, 312, 323, 349, 382, 406, 421, 473, 501, 570, 613, 671, 696, 717, 752, 760, 779, 839, 855, 897, 916, 947, 970, 998, 1011, 1025, 1070, 1074, 1077, 1169, 1189, 1224, 1273, 1288, 1304, 1326, 1366, 1377, 1388, 1408, 1414, 1418, 1455, 1463, 1473, 1476, 1505, 1515, 1735, 2302, 3034, 3036, 3045, 3085, 3120, 3126, 3127, 3138, 3139, 3225, 3840
Zero-point energy: 5.414 eV
Entropy at 298.15 K (vibrations below 60 cm^-1 counted as 60): 563.2 J/(mol K)
Rotational constants (GHz): 0.680, 0.294, 0.264

27
CC[P@@](C)c1nnn([C@@H](C#N)O/C=N\O)n1
C 2.674 -0.692 -0.411
C 1.793 -1.157 -1.566
P 1.000 0.243 -2.458
C 0.058 -0.665 -3.747
C -0.395 0.546 -1.324
N -1.418 1.401 -1.633
N -2.221 1.414 -0.612
N -1.688 0.588 0.279
C -2.251 0.419 1.597
C -2.368 -1.021 1.904
N -2.471 -2.140 2.170
O -1.540 1.117 2.576
C -0.307 0.623 2.900
N 0.502 1.247 3.650
O -0.015 2.474 4.061
N -0.550 0.023 -0.113
H 3.167 -1.540 0.062
H 3.443 -0.004 -0.759
H 2.085 -0.182 0.350
H 2.399 -1.669 -2.318
H 1.032 -1.860 -1.224
H -0.670 0.009 -4.194
H -0.456 -1.537 -3.343
H 0.753 -0.983 -4.523
H -3.239 0.870 1.558
H -0.015 -0.341 2.512
H 0.698 2.818 4.605

### CC[P@@](C)c1nnn([C@H](C#N)O/C=N/O)n1, C7H11N6O2P

Frequencies (harmonic, cm-1): 19, 33, 39, 66, 72, 88, 110, 131, 156, 169, 179, 215, 231, 252, 277, 290, 324, 348, 366, 376, 392, 426, 468, 501, 598, 647, 674, 707, 712, 736, 766, 892, 901, 910, 939, 962, 994, 1009, 1019, 1033, 1060, 1068, 1075, 1192, 1221, 1237, 1282, 1294, 1296, 1311, 1330, 1368, 1382, 1416, 1431, 1445, 1458, 1459, 1467, 1476, 1504, 1513, 1709, 2306, 3040, 3042, 3044, 3087, 3109, 3112, 3123, 3132, 3144, 3210, 3847
Zero-point energy: 5.407 eV
Entropy at 298.15 K (vibrations below 60 cm^-1 counted as 60): 564.5 J/(mol K)
Rotational constants (GHz): 1.195, 0.208, 0.202

27
CC[P@@](C)c1nnn([C@H](C#N)O/C=N/O)n1
C 3.131 -1.273 -1.556
C 3.567 -1.328 -0.098
P 2.823 -0.101 1.062
C 2.900 1.464 0.112
C 1.073 -0.503 0.766
N 0.559 -1.757 0.957
N -0.715 -1.682 0.717
N -0.948 -0.415 0.394
C -2.275 0.053 0.128
C -2.292 0.889 -1.087
N -2.313 1.527 -2.050
O -2.693 0.786 1.260
C -4.025 1.012 1.332
N -4.805 0.588 0.427
O -6.128 0.925 0.734
N 0.131 0.361 0.409
H 3.585 -2.087 -2.118
H 3.430 -0.339 -2.028
H 2.050 -1.368 -1.649
H 4.648 -1.198 -0.011
H 3.340 -2.304 0.336
H 2.438 1.395 -0.870
H 3.947 1.746 0.008
H 2.394 2.242 0.681
H -2.903 -0.824 -0.021
H -4.318 1.569 2.211
H -6.603 0.623 -0.044

### CC[P@@](C)c1nnn([C@H](C#N)O/C=N\O)n1, C7H11N6O2P

Frequencies (harmonic, cm-1): 16, 21, 39, 66, 74, 78, 98, 115, 153, 165, 173, 213, 231, 254, 272, 284, 324, 366, 397, 399, 421, 477, 501, 569, 612, 647, 694, 706, 736, 765, 779, 839, 854, 894, 910, 947, 971, 994, 1014, 1033, 1068, 1072, 1078, 1171, 1190, 1223, 1282, 1295, 1309, 1329, 1365, 1377, 1389, 1408, 1414, 1416, 1456, 1458, 1468, 1476, 1505, 1513, 1735, 2302, 3041, 3043, 3044, 3088, 3114, 3124, 3133, 3136, 3143, 3227, 3845
Zero-point energy: 5.414 eV
Entropy at 298.15 K (vibrations below 60 cm^-1 counted as 60): 565.0 J/(mol K)
Rotational constants (GHz): 0.808, 0.259, 0.242

27
CC[P@@](C)c1nnn([C@H](C#N)O/C=N\O)n1
C -1.546 2.950 1.411
C -0.678 2.376 2.522
P -0.269 0.579 2.442
C -1.871 -0.198 2.009
C 0.488 0.565 0.787
N 1.537 1.375 0.445
N 1.877 1.061 -0.769
N 1.050 0.091 -1.138
C 1.178 -0.571 -2.414
C -0.141 -0.636 -3.074
N -1.156 -0.695 -3.623
O 1.786 -1.824 -2.313
C 1.044 -2.819 -1.742
N 1.511 -3.976 -1.523
O 2.844 -4.078 -1.919
N 0.165 -0.255 -0.206
H -1.663 4.026 1.539
H -1.099 2.780 0.432
H -2.541 2.508 1.410
H -1.143 2.528 3.499
H 0.287 2.884 2.560
H -2.535 -0.103 2.867
H -1.706 -1.258 1.825
H -2.340 0.242 1.132
H 1.852 0.048 -3.000
H 0.020 -2.612 -1.468
H 3.050 -4.987 -1.691

### CC[P@@](C)c1noc(/C=N/[C@H]2CC[C@H]3CCC[C@H]3CCS2)n1, C16H26N3OPS

Frequencies (harmonic, cm-1): 13, 21, 36, 46, 72, 84, 90, 92, 114, 123, 153, 156, 167, 175, 202, 225, 233, 238, 245, 261, 272, 306, 324, 347, 366, 376, 416, 440, 454, 465, 484, 498, 600, 618, 638, 648, 670, 688, 693, 709, 740, 756, 787, 815, 816, 825, 867, 896, 904, 910, 912, 913, 926, 951, 975, 984, 992, 997, 1001, 1021, 1027, 1037, 1047, 1053, 1067, 1070, 1076, 1098, 1116, 1137, 1152, 1180, 1206, 1224, 1244, 1257, 1266, 1272, 1279, 1284, 1299, 1300, 1306, 1318, 1323, 1326, 1331, 1341, 1342, 1350, 1358, 1372, 1374, 1388, 1403, 1413, 1414, 1457, 1463, 1467, 1474, 1477, 1478, 1484, 1491, 1499, 1500, 1510, 1514, 1520, 1585, 1714, 3006, 3017, 3026, 3035, 3036, 3039, 3041, 3042, 3043, 3045, 3050, 3058, 3068, 3072, 3080, 3086, 3087, 3093, 3095, 3098, 3107, 3112, 3114, 3129, 3133, 3144
Zero-point energy: 11.114 eV
Entropy at 298.15 K (vibrations below 60 cm^-1 counted as 60): 666.2 J/(mol K)
Rotational constants (GHz): 0.765, 0.072, 0.071

48
CC[P@@](C)c1noc(/C=N/[C@H]2CC[C@H]3CCC[C@H]3CCS2)n1
C -3.832 5.695 2.440
C -5.083 4.836 2.569
P -5.436 3.616 1.234
C -5.044 4.542 -0.301
C -3.912 2.620 1.319
N -3.244 2.410 2.424
O -2.224 1.523 2.042
C -2.400 1.306 0.740
C -1.492 0.428 0.002
N -0.521 -0.129 0.597
C 0.396 -1.001 -0.114
C 0.478 -2.307 0.678
C 1.391 -3.372 0.088
C 2.880 -3.051 0.032
C 3.694 -4.300 -0.375
C 4.948 -3.789 -1.114
C 4.884 -2.266 -0.969
C 3.383 -1.956 -0.937
C 2.768 -2.008 -2.346
C 1.669 -0.984 -2.614
S 0.038 -1.291 -1.886
N -3.412 1.938 0.225
H -2.939 5.076 2.368
H -3.877 6.340 1.564
H -3.723 6.336 3.314
H -5.052 4.253 3.491
H -5.976 5.462 2.634
H -5.816 5.295 -0.452
H -4.067 5.021 -0.279
H -5.076 3.844 -1.135
H -1.713 0.322 -1.059
H 1.358 -0.491 -0.085
H 0.787 -2.052 1.694
H -0.536 -2.709 0.748
H 1.038 -3.637 -0.910
H 1.276 -4.272 0.697
H 3.200 -2.745 1.034
H 3.943 -4.897 0.502
H 3.092 -4.936 -1.026
H 4.904 -4.066 -2.168
H 5.871 -4.203 -0.713
H 5.409 -1.734 -1.762
H 5.328 -1.966 -0.018
H 3.231 -0.957 -0.524
H 3.560 -1.801 -3.072
H 2.396 -3.009 -2.576
H 1.458 -0.945 -3.683
H 1.996 0.013 -2.314